Computed isomers of C8H20N4O2 (gas phase, 298.15 K, ±1 kJ/mol)

isomer: enthalpy above the lowest of these (kJ/mol)
C[C@@](CNO)([C@H](N)O)[C@@H]1CC[C@H]1NN: 0
C[C@@](CNO)([C@@H]1CC[C@H]1NN)[C@@H](N)O: 5
C[C@@](CNO)([C@@H](N)O)[C@H]1CC[C@H]1NN: 21
C[C@@](CNO)([C@@H]1CC[C@@H]1NN)[C@@H](N)O: 23